# Tautomers (computed, gas phase, 298.15 K, ±0.4 to 1 kcal/mol)

tautomer A                                     tautomer B                                       ΔH (A to B) (kcal/mol)  ΔG (A to B) (kcal/mol)
C=CCC#CNC(C)=O                                 C=CCC#CNC(=C)O                                   23.1                    23.1
C=CCC#CNC(C)=O                                 C=CCC#CN=C(C)O                                   6.1                     6.6
COC1(Cl)CC1Nc1cccc(NC(c2nnns2)[N+](=O)[O-])c1  COC1(Cl)CC1Nc1cccc(N=C(C2N=NNS2)[N+](=O)[O-])c1  33.7                    32.9
COC1(Cl)CC1Nc1cccc(NC(c2nnns2)[N+](=O)[O-])c1  COC1(Cl)CC1Nc1cccc(NC(=C2NN=NS2)[N+](=O)[O-])c1  6.8                     7.0
COC1(Cl)CC1Nc1cccc(NC(c2nnns2)[N+](=O)[O-])c1  COC1(Cl)CC1Nc1cccc(NC(=C2N=NNS2)[N+](=O)[O-])c1  26.7                    26.1
COC1(Cl)CC1Nc1cccc(NC(c2nnns2)[N+](=O)[O-])c1  COC1(Cl)CC1Nc1cccc(NC(c2nnns2)=[N+]([O-])O)c1    8.3                     8.4
CC(=O)OCNc1ccccc1                              C=C(O)OCNc1ccccc1                                27.5                    28.0